Computed conformers (gas phase, atoms numbered as in the SMILES, hydrogens last, machine-learned potential, ±0.1 kcal/mol)

CCO[C@H]1C[C@H](Cl)[C@@]2(OC(=O)C3CCCCC3)OCCC[C@@H]12:

conformer: shape | relative energy (kcal/mol)
1: C1-C2-O3-C4 178°; C2-O3-C4-C5 71°; C6-C8-O9-C10 53°; C8-O9-C10-O11 -3°; O9-C10-C12-C13 -67°; C6 on C8 equatorial; O9 on C8 axial; C4 on C22 axial; C10 on C12 equatorial | 0.00
2: C1-C2-O3-C4 -70°; C2-O3-C4-C5 99°; C6-C8-O9-C10 54°; C8-O9-C10-O11 -2°; O9-C10-C12-C13 -51°; C6 on C8 equatorial; O9 on C8 axial; C4 on C22 axial; C10 on C12 equatorial | 1.64
3: C1-C2-O3-C4 176°; C2-O3-C4-C5 149°; C6-C8-O9-C10 -170°; C8-O9-C10-O11 -6°; O9-C10-C12-C13 -74° | 3.84
4: C1-C2-O3-C4 83°; C2-O3-C4-C5 84°; C6-C8-O9-C10 -63°; C8-O9-C10-O11 -3°; O9-C10-C12-C13 -173° | 4.59
5: C1-C2-O3-C4 82°; C2-O3-C4-C5 77°; C6-C8-O9-C10 -176°; C8-O9-C10-O11 6°; O9-C10-C12-C13 62°; C6 on C8 axial; O9 on C8 equatorial; C4 on C22 equatorial; C10 on C12 equatorial | 6.34

FC(F)(F)c1ccc([C@H]2CC[C@H]2CCl)cc1:

1: F1-C2-C5-C6 -30°; C7-C8-C9-C10 13°; C11-C12-C13-Cl14 -71° | 0.00
2: F1-C2-C5-C6 30°; C7-C8-C9-C10 -19°; C11-C12-C13-Cl14 -68° | 0.46
3: F1-C2-C5-C6 153°; C7-C8-C9-C10 -173°; C11-C12-C13-Cl14 45° | 1.13
4: F1-C2-C5-C6 -89°; C7-C8-C9-C10 169°; C11-C12-C13-Cl14 39° | 2.56

C[C@H]1C[C@H](C(C)(C)C)OCC[C@H]1O[C@@H](CCO)c1ccc(Cl)cn1:

1: C3-C4-C5-C6 -64°; C11-C12-O13-C14 -75°; C12-O13-C14-C15 156°; O13-C14-C15-C16 173°; C14-C15-C16-O17 52°; hydrogen bond O17-H···N24 2.14 Å | 0.00
2: C3-C4-C5-C6 -176°; C11-C12-O13-C14 -71°; C12-O13-C14-C15 172°; O13-C14-C15-C16 -63°; C14-C15-C16-O17 -177° | 0.41
3: C3-C4-C5-C6 170°; C11-C12-O13-C14 -159°; C12-O13-C14-C15 110°; O13-C14-C15-C16 -61°; C14-C15-C16-O17 -58° | 0.95
4: C3-C4-C5-C6 176°; C11-C12-O13-C14 -64°; C12-O13-C14-C15 171°; O13-C14-C15-C16 -160°; C14-C15-C16-O17 -67°; hydrogen bond O17-H···N24 2.10 Å | 1.81
5: C3-C4-C5-C6 170°; C11-C12-O13-C14 -141°; C12-O13-C14-C15 150°; O13-C14-C15-C16 -61°; C14-C15-C16-O17 -57° | 1.84

C[C@H]1C[C@@H](C(C)(C)C)OCC[C@H]1O[C@H](CCO)c1ccc(Cl)cn1:

1: C3-C4-C5-C6 179°; C11-C12-O13-C14 -96°; C12-O13-C14-C15 -146°; O13-C14-C15-C16 -59°; C14-C15-C16-O17 65°; hydrogen bond O17-H···O13 1.93 Å | 0.00
2: C3-C4-C5-C6 59°; C11-C12-O13-C14 -101°; C12-O13-C14-C15 -171°; O13-C14-C15-C16 180°; C14-C15-C16-O17 -57° | 2.14
3: C3-C4-C5-C6 58°; C11-C12-O13-C14 -78°; C12-O13-C14-C15 -96°; O13-C14-C15-C16 -74°; C14-C15-C16-O17 66° | 2.51
4: C3-C4-C5-C6 -66°; C11-C12-O13-C14 -71°; C12-O13-C14-C15 -141°; O13-C14-C15-C16 54°; C14-C15-C16-O17 57° | 3.01
5: C3-C4-C5-C6 56°; C11-C12-O13-C14 -166°; C12-O13-C14-C15 -175°; O13-C14-C15-C16 -178°; C14-C15-C16-O17 -59° | 4.25

CCC[C@](O)(OC)c1cccs1:

1: C1-C2-C3-C4 178°; C2-C3-C4-O5 -61°; C3-C4-O5-H20 -52°; C3-C4-O6-C7 -180°; C3-C4-C8-C9 -114° | 0.00
2: C1-C2-C3-C4 177°; C2-C3-C4-O5 59°; C3-C4-O5-H20 -52°; C3-C4-O6-C7 179°; C3-C4-C8-C9 -110° | 0.63
3: C1-C2-C3-C4 67°; C2-C3-C4-O5 -69°; C3-C4-O5-H20 -48°; C3-C4-O6-C7 179°; C3-C4-C8-C9 -112° | 1.14
4: C1-C2-C3-C4 -175°; C2-C3-C4-O5 178°; C3-C4-O5-H20 -44°; C3-C4-O6-C7 170°; C3-C4-C8-C9 -92° | 1.19

CS(=O)(=O)[C@H](N)C(=O)OCCN:

1: C1-S2-C5-N6 -167°; S2-C5-N6-H17 51°; S2-C5-C7-O8 -75°; C5-C7-O9-C10 -178°; C7-O9-C10-C11 -86° | 0.00
2: C1-S2-C5-N6 -165°; S2-C5-N6-H17 -70°; S2-C5-C7-O8 -76°; C5-C7-O9-C10 -174°; C7-O9-C10-C11 83° | 0.39
3: C1-S2-C5-N6 -166°; S2-C5-N6-H17 51°; S2-C5-C7-O8 -75°; C5-C7-O9-C10 -176°; C7-O9-C10-C11 178° | 0.64
4: C1-S2-C5-N6 -161°; S2-C5-N6-H17 -79°; S2-C5-C7-O8 102°; C5-C7-O9-C10 177°; C7-O9-C10-C11 174° | 0.80
5: C1-S2-C5-N6 -165°; S2-C5-N6-H17 48°; S2-C5-C7-O8 -71°; C5-C7-O9-C10 -174°; C7-O9-C10-C11 -179° | 1.23